# Calculated electron affinities of radicals (isolated molecules, 298.15 K, from a machine-learned potential, ±1.9 kJ/mol)

radical	anion	electron affinity (kJ/mol)
C[C](N)C(=O)NCS	C[C-](N)C(=O)NCS	118.5
CC(N)C(=O)NC[S]	CC(N)C(=O)NC[S-]	244.2
NCC(O)C(O)[CH]C=O	NCC(O)C(O)[CH-]C=O	246.7
NCC(O)C([O])CC=O	NCC(O)C([O-])CC=O	284.8
NCC([O])C(O)CC=O	NCC([O-])C(O)CC=O	285.5
O=C(O)[CH]BS	O=C(O)[CH-]BS	286.2
CC(N)C(=O)[N]CS	CC(N)C(=O)[N-]CS	296.6
O=C(O)CB[S]	O=C(O)CB[S-]	315.6
[O]C(=O)CBS	O=C([O-])CBS	333.3
[O]C(=O)c1ccccc1	O=C([O-])c1ccccc1	347.7
[O]P(=O)(O)CF	O=P([O-])(O)CF	441.8